**Geometry and vibrations (calculated, isolated molecules, Å, at the energy minimum)**

**O=C(O)[C@@H](Cl)Cc1ccc([N+](=O)[O-])cc1, C9H8ClNO4**

Vibrational wavenumbers, cm⁻¹: 28, 35, 52, 59, 72, 129, 189, 195, 233, 266, 305, 368, 408, 419, 464, 529, 536, 585, 624, 641, 650, 698, 719, 764, 808, 827, 852, 860, 872, 895, 986, 994, 1001, 1036, 1088, 1121, 1134, 1159, 1199, 1209, 1230, 1248, 1314, 1335, 1345, 1360, 1386, 1430, 1450, 1488, 1535, 1586, 1650, 1655, 1822, 3074, 3119, 3136, 3180, 3203, 3235, 3236, 3767
Zero-point energy: 435.4 kJ/mol
Entropy at 298.15 K (vibrations below 60 cm^-1 counted as 60): 495.6 J/(mol K)
Rotational constants (GHz): 1.317, 0.235, 0.220

23
C9H8ClNO4
C 0.642 -2.202 -0.220
C 1.469 -0.314 -1.503
C 1.610 -1.600 -1.008
H 0.188 1.403 -1.557
C -1.758 1.229 1.348
C 0.316 0.394 -1.191
O 3.671 -1.801 -2.020
H -1.497 0.494 2.105
H 2.248 0.111 -2.116
H 0.477 3.206 2.479
H 0.791 -3.208 0.137
Cl -3.298 1.970 1.876
H -2.113 1.386 -0.748
O -0.478 3.038 0.400
C -1.916 0.596 -0.026
C -0.680 -0.179 -0.398
C -0.728 2.343 1.346
O -0.135 2.461 2.542
H -1.276 -1.936 0.686
N 2.828 -2.355 -1.330
H -2.781 -0.065 0.006
O 2.924 -3.490 -0.888
C -0.504 -1.479 0.080

**NNc1c[nH]nn1, C2H5N5**

Vibrational wavenumbers, cm⁻¹: 96, 203, 284, 352, 494, 562, 647, 695, 718, 765, 792, 976, 984, 1036, 1068, 1133, 1156, 1269, 1310, 1323, 1357, 1473, 1543, 1632, 1694, 3314, 3469, 3534, 3593, 3674
Zero-point energy: 246.1 kJ/mol
Entropy at 298.15 K (vibrations below 60 cm^-1 counted as 60): 326.8 J/(mol K)
Rotational constants (GHz): 8.004, 2.031, 1.653

12
C2H5N5
H -0.692 -0.987 2.671
N -0.409 -0.283 2.006
N -0.009 0.449 -2.388
H -0.694 0.625 2.357
N 1.166 0.402 -1.767
H -2.002 -0.254 0.704
N -1.045 -0.572 0.772
C -0.309 -0.136 -0.324
N -0.920 0.123 -1.506
H 1.869 -0.045 0.216
H 1.998 0.632 -2.279
C 1.045 0.046 -0.463